# Computed effects of one substituent (isolated molecules, 298.15 K, from a machine-learned potential, ±0.6 kcal/mol)

## Bond dissociation enthalpy

substituent,molecule,product,bond dissociation enthalpy (kcal/mol)
methoxycarbonyl,CC=C=CC(=O)OC,CC=C=[C]C(=O)OC + [H],92.2
oxiranyl,CC=C=CC1CO1,CC=C=[C]C1CO1 + [H],90.1
isopropenyl,C=C(C)C=C=CC,C=C(C)[C]=C=CC + [H],86.9
hydroxy,CC=C=CO,CC=C=[C]O + [H],96.7
difluoromethyl,CC=C=CC(F)F,CC=C=[C]C(F)F + [H],93.7
acetamido,CC=C=CNC(C)=O,CC=C=[C]NC(C)=O + [H],92.3
tert-butyl,CC=C=CC(C)(C)C,CC=C=[C]C(C)(C)C + [H],88.3
cyclopropyl,CC=C=CC1CC1,CC=C=[C]C1CC1 + [H],87.1
2-hydroxyethyl,CC=C=CCCO,CC=C=[C]CCO + [H],87.6
methyl,CC=C=CC,C[C]=C=CC + [H],87.0
acetyl,CC=C=CC(C)=O,CC=C=[C]C(C)=O + [H],91.3
mercapto,CC=C=CS,CC=C=[C]S + [H],88.0
4-pyridyl,CC=C=Cc1ccncc1,CC=C=[C]c1ccncc1 + [H],86.8
4-cyanophenyl,CC=C=Cc1ccc(C#N)cc1,CC=C=[C]c1ccc(C#N)cc1 + [H],86.3
methylthio,CC=C=CSC,CC=C=[C]SC + [H],88.3
cyanomethyl,CC=C=CCC#N,CC=C=[C]CC#N + [H],90.6
isopropyl,CC=C=CC(C)C,CC=C=[C]C(C)C + [H],88.1
H,C=C=CC,[CH]=C=CC + [H],89.8
nitro,CC=C=C[N+](=O)[O-],CC=C=[C][N+](=O)[O-] + [H],102.9
4-fluorophenyl,CC=C=Cc1ccc(F)cc1,CC=C=[C]c1ccc(F)cc1 + [H],86.0
benzyl,CC=C=CCc1ccccc1,CC=C=[C]Cc1ccccc1 + [H],88.1
vinyl,C=CC=C=CC,C=C[C]=C=CC + [H],85.9
hydroxymethyl,CC=C=CCO,CC=C=[C]CO + [H],89.7
dimethylamino,CC=C=CN(C)C,CC=C=[C]N(C)C + [H],90.8
methoxy,CC=C=COC,CC=C=[C]OC + [H],97.4
trifluoromethyl,CC=C=CC(F)(F)F,CC=C=[C]C(F)(F)F + [H],94.8
methylsulfinyl,CC=C=CS(C)=O,CC=C=[C]S(C)=O + [H],92.7
4-(trifluoromethyl)phenyl,CC=C=Cc1ccc(C(F)(F)F)cc1,CC=C=[C]c1ccc(C(F)(F)F)cc1 + [H],86.4
trifluoromethoxy,CC=C=COC(F)(F)F,CC=C=[C]OC(F)(F)F + [H],100.2
propargyl,C#CCC=C=CC,C#CC[C]=C=CC + [H],89.8
4-methylphenyl,CC=C=Cc1ccc(C)cc1,CC=C=[C]c1ccc(C)cc1 + [H],85.7
methoxymethyl,CC=C=CCOC,CC=C=[C]COC + [H],89.5
acetoxy,CC=C=COC(C)=O,CC=C=[C]OC(C)=O + [H],99.5
phenoxy,CC=C=COc1ccccc1,CC=C=[C]Oc1ccccc1 + [H],95.4
4-methoxyphenyl,CC=C=Cc1ccc(OC)cc1,CC=C=[C]c1ccc(OC)cc1 + [H],85.6
fluoro,CC=C=CF,CC=C=[C]F + [H],103.4
amino,CC=C=CN,CC=C=[C]N + [H],89.9
silyl,CC=C=C[SiH3],CC=C=[C][SiH3] + [H],82.7
2-furyl,CC=C=Cc1ccco1,CC=C=[C]c1ccco1 + [H],85.7
carboxy,CC=C=CC(=O)O,CC=C=[C]C(=O)O + [H],92.7

## Proton affinity

substituent,molecule,product,proton affinity (kcal/mol)
methoxy,C#Cc1ccc2nc(OC)[nH]c2c1,C#Cc1ccc2[nH+]c(OC)[nH]c2c1,224.8
carbamoyl,C#Cc1ccc2nc(C(N)=O)[nH]c2c1,C#Cc1ccc2[nH+]c(C(N)=O)[nH]c2c1,217.0
cyano,C#Cc1ccc2nc(C#N)[nH]c2c1,C#Cc1ccc2[nH+]c(C#N)[nH]c2c1,212.8
chloro,C#Cc1ccc2nc(Cl)[nH]c2c1,C#Cc1ccc2[nH+]c(Cl)[nH]c2c1,220.3
H,C#Cc1ccc2nc[nH]c2c1,C#Cc1ccc2[nH+]c[nH]c2c1,225.6
methylsulfonyl,C#Cc1ccc2nc(S(C)(=O)=O)[nH]c2c1,C#Cc1ccc2[nH+]c(S(C)(=O)=O)[nH]c2c1,217.6
tert-butyl,C#Cc1ccc2nc(C(C)(C)C)[nH]c2c1,C#Cc1ccc2[nH+]c(C(C)(C)C)[nH]c2c1,233.1
nitro,C#Cc1ccc2nc([N+](=O)[O-])[nH]c2c1,C#Cc1ccc2[nH+]c([N+](=O)[O-])[nH]c2c1,211.0
phenyl,C#Cc1ccc2nc(-c3ccccc3)[nH]c2c1,C#Cc1ccc2[nH+]c(-c3ccccc3)[nH]c2c1,231.7
acetyl,C#Cc1ccc2nc(C(C)=O)[nH]c2c1,C#Cc1ccc2[nH+]c(C(C)=O)[nH]c2c1,220.2
dimethylamino,C#Cc1ccc2nc(N(C)C)[nH]c2c1,C#Cc1ccc2[nH+]c(N(C)C)[nH]c2c1,235.4
vinyl,C#Cc1ccc2nc(C=C)[nH]c2c1,C#Cc1ccc2[nH+]c(C=C)[nH]c2c1,228.8
trifluoromethyl,C#Cc1ccc2nc(C(F)(F)F)[nH]c2c1,C#Cc1ccc2[nH+]c(C(F)(F)F)[nH]c2c1,215.9
cyclopropyl,C#Cc1ccc2nc(C3CC3)[nH]c2c1,C#Cc1ccc2[nH+]c(C3CC3)[nH]c2c1,231.0
fluoro,C#Cc1ccc2nc(F)[nH]c2c1,C#Cc1ccc2[nH+]c(F)[nH]c2c1,215.9
hydroxymethyl,C#Cc1ccc2nc(CO)[nH]c2c1,C#Cc1ccc2[nH+]c(CO)[nH]c2c1,229.2
acetoxy,C#Cc1ccc2nc(OC(C)=O)[nH]c2c1,C#Cc1ccc2[nH+]c(OC(C)=O)[nH]c2c1,227.2
bromo,C#Cc1ccc2nc(Br)[nH]c2c1,C#Cc1ccc2[nH+]c(Br)[nH]c2c1,221.6
hydroxy,C#Cc1ccc2nc(O)[nH]c2c1,C#Cc1ccc2[nH+]c(O)[nH]c2c1,220.2
ethyl,C#Cc1ccc2nc(CC)[nH]c2c1,C#Cc1ccc2[nH+]c(CC)[nH]c2c1,231.1
formyl,C#Cc1ccc2nc(C=O)[nH]c2c1,C#Cc1ccc2[nH+]c(C=O)[nH]c2c1,217.0
aminomethyl,C#Cc1ccc2nc(CN)[nH]c2c1,C#Cc1ccc2[nH+]c(CN)[nH]c2c1,232.1
amino,C#Cc1ccc2nc(N)[nH]c2c1,C#Cc1ccc2[nH+]c(N)[nH]c2c1,230.0
acetamido,C#Cc1ccc2nc(NC(C)=O)[nH]c2c1,C#Cc1ccc2[nH+]c(NC(C)=O)[nH]c2c1,226.5
carboxy,C#Cc1ccc2nc(C(=O)O)[nH]c2c1,C#Cc1ccc2[nH+]c(C(=O)O)[nH]c2c1,219.8
ethynyl,C#Cc1ccc2nc(C#C)[nH]c2c1,C#Cc1ccc2[nH+]c(C#C)[nH]c2c1,226.1
methoxycarbonyl,C#Cc1ccc2nc(C(=O)OC)[nH]c2c1,C#Cc1ccc2[nH+]c(C(=O)OC)[nH]c2c1,225.4
methyl,C#Cc1ccc2nc(C)[nH]c2c1,C#Cc1ccc2[nH+]c(C)[nH]c2c1,229.7
benzyl,C#Cc1ccc2nc(Cc3ccccc3)[nH]c2c1,C#Cc1ccc2[nH+]c(Cc3ccccc3)[nH]c2c1,233.3
isopropyl,C#Cc1ccc2nc(C(C)C)[nH]c2c1,C#Cc1ccc2[nH+]c(C(C)C)[nH]c2c1,231.9
methylthio,C#Cc1ccc2nc(SC)[nH]c2c1,C#Cc1ccc2[nH+]c(SC)[nH]c2c1,227.2

substituent,molecule,product,proton affinity (kcal/mol)
cyclobutyl,Clc1ccc(COCOCC2CCC2)cc1,Clc1ccc(COC[OH+]CC2CCC2)cc1,203.5
fluoro,FCOCOCc1ccc(Cl)cc1,FC[OH+]COCc1ccc(Cl)cc1,190.7
ethynyl,C#CCOCOCc1ccc(Cl)cc1,C#CC[OH+]COCc1ccc(Cl)cc1,199.6
trifluoromethoxy,FC(F)(F)OCOCOCc1ccc(Cl)cc1,FC(F)(F)OC[OH+]COCc1ccc(Cl)cc1,189.0
H,COCOCc1ccc(Cl)cc1,C[OH+]COCc1ccc(Cl)cc1,199.9
phenyl,Clc1ccc(COCOCc2ccccc2)cc1,Clc1ccc(COC[OH+]Cc2ccccc2)cc1,204.0
silyl,[SiH3]COCOCc1ccc(Cl)cc1,[SiH3]C[OH+]COCc1ccc(Cl)cc1,200.3